A molecule relaxed and distorted, calculated positions (Å). Atoms in the order of the SMILES, hydrogens last

**C=C[C@@H](S/C=C\CC)c1ccc(F)cc1**

0.425 eV higher:
C1: at (-2.970, 0.897, 2.014)
C2: at (-2.244, -0.136, 1.590)
C3: at (-0.866, -0.047, 0.990)
S4: at (-0.944, -0.937, -0.608)
C5: at (0.762, -0.939, -1.015)
C6: at (1.360, -1.894, -1.736)
C7: at (0.722, -3.142, -2.255)
C8: at (1.550, -4.380, -1.926)
C9: at (-0.329, 1.354, 0.866)
C10: at (0.638, 1.801, 1.762)
C11: at (1.126, 3.104, 1.706)
C12: at (0.663, 4.049, 0.729)
F13: at (1.089, 5.207, 0.666)
C14: at (-0.331, 3.538, -0.177)
C15: at (-0.804, 2.236, -0.106)
H16: at (-2.610, 1.913, 1.947)
H17: at (-3.947, 0.738, 2.446)
H18: at (-2.639, -1.142, 1.674)
H19: at (-0.186, -0.628, 1.619)
H20: at (1.314, -0.064, -0.693)
H21: at (2.410, -1.748, -1.969)
H22: at (-0.282, -3.239, -1.840)
H23: at (0.606, -3.062, -3.339)
H24: at (1.085, -5.279, -2.329)
H25: at (1.647, -4.503, -0.849)
H26: at (2.553, -4.303, -2.346)
H27: at (1.017, 1.125, 2.518)
H28: at (1.878, 3.460, 2.394)
H29: at (-0.689, 4.231, -0.925)
H30: at (-1.543, 1.891, -0.817)

Relaxed:
C1: at (-2.970, 0.897, 2.014)
C2: at (-2.244, -0.136, 1.590)
C3: at (-0.866, -0.047, 0.990)
S4: at (-0.944, -0.937, -0.608)
C5: at (0.762, -0.939, -1.015)
C6: at (1.360, -1.894, -1.736)
C7: at (0.722, -3.142, -2.255)
C8: at (1.550, -4.380, -1.926)
C9: at (-0.329, 1.354, 0.866)
C10: at (0.638, 1.801, 1.762)
C11: at (1.126, 3.104, 1.706)
C12: at (0.626, 3.948, 0.734)
F13: at (1.089, 5.207, 0.666)
C14: at (-0.331, 3.538, -0.177)
C15: at (-0.804, 2.236, -0.106)
H16: at (-2.610, 1.913, 1.947)
H17: at (-3.947, 0.738, 2.446)
H18: at (-2.639, -1.142, 1.674)
H19: at (-0.186, -0.628, 1.619)
H20: at (1.314, -0.064, -0.693)
H21: at (2.410, -1.748, -1.969)
H22: at (-0.282, -3.239, -1.840)
H23: at (0.606, -3.062, -3.339)
H24: at (1.085, -5.279, -2.329)
H25: at (1.647, -4.503, -0.849)
H26: at (2.553, -4.303, -2.346)
H27: at (1.017, 1.125, 2.518)
H28: at (1.878, 3.460, 2.394)
H29: at (-0.689, 4.231, -0.925)
H30: at (-1.543, 1.891, -0.817)